**Computed conformers (isolated molecules, atoms numbered as in the SMILES, hydrogens last, machine-learned potential, ±0.4 kJ/mol)**

C[Si](C)(C)c1ccc(C#C[C@@H]2C[C@H]3CCCCOC[C@@H]32)cc1C#N:

conformer	shape	energy above the lowest (kJ/mol)
1	C1-Si2-C5-C6 119°	0.00
2	C1-Si2-C5-C6 0°	2.34
3	C1-Si2-C5-C6 0°	2.73
4	C1-Si2-C5-C6 120°	2.74
5	C1-Si2-C5-C6 0°	6.90

C[Si](C)(C)c1ccc(C#Cc2csc(B(O)O)n2)cc1:

conformer	shape	energy above the lowest (kJ/mol)
1	C1-Si2-C5-C6 85°; S13-C14-B15-O16 0°; C14-B15-O16-H33 0°; C14-B15-O17-H34 0°	0.00
2	C1-Si2-C5-C6 -179°; S13-C14-B15-O16 -180°; C14-B15-O16-H33 180°; C14-B15-O17-H34 180°	14.17
3	C1-Si2-C5-C6 -16°; S13-C14-B15-O16 179°; C14-B15-O16-H33 -180°; C14-B15-O17-H34 180°	14.41

C[Si](C)(C)c1ccc(C(=O)O)cc1S(N)(=O)=O:

conformer	shape	energy above the lowest (kJ/mol)
1	C1-Si2-C5-C6 133°; C7-C8-C9-O10 0°; C8-C9-O11-H29 -180°; C12-C13-S14-N15 -98°; C13-S14-N15-H31 121°	0.00
2	C1-Si2-C5-C6 -17°; C7-C8-C9-O10 178°; C8-C9-O11-H29 180°; C12-C13-S14-N15 97°; C13-S14-N15-H31 -120°	1.16
3	C1-Si2-C5-C6 97°; C7-C8-C9-O10 -179°; C8-C9-O11-H29 -180°; C12-C13-S14-N15 -21°; C13-S14-N15-H31 -107°	3.12
4	C1-Si2-C5-C6 -19°; C7-C8-C9-O10 0°; C8-C9-O11-H29 -180°; C12-C13-S14-N15 -21°; C13-S14-N15-H31 125°	3.50

C[Si](C)(C)c1ccc(C(N)=O)cn1:

conformer	shape	energy above the lowest (kJ/mol)
1	C1-Si2-C5-C6 116°; C7-C8-C9-N10 164°; C8-C9-N10-H25 -19°	0.00
2	C1-Si2-C5-C6 -180°; C7-C8-C9-N10 -164°; C8-C9-N10-H25 19°	3.86
3	C1-Si2-C5-C6 60°; C7-C8-C9-N10 18°; C8-C9-N10-H25 22°	7.32